**Effects of one substituent, calculated (isolated molecules, 298.15 K, ±0.5 kcal/mol)**

Bond dissociation enthalpy:

substituent	molecule	product	bond dissociation enthalpy (kcal/mol)
bromo	CC(C)(C)C(C)(C)CBr	[CH2]C(C)(CBr)C(C)(C)C + [H]	101.6
carboxy	CC(C)(C)C(C)(C)CC(=O)O	[CH2]C(C)(CC(=O)O)C(C)(C)C + [H]	101.5
trifluoromethyl	CC(C)(C)C(C)(C)CC(F)(F)F	[CH2]C(C)(CC(F)(F)F)C(C)(C)C + [H]	101.2
acetyl	CC(=O)CC(C)(C)C(C)(C)C	[CH2]C(C)(CC(C)=O)C(C)(C)C + [H]	101.8
cyano	CC(C)(C)C(C)(C)CC#N	[CH2]C(C)(CC#N)C(C)(C)C + [H]	102.0
hydroxy	CC(C)(C)C(C)(C)CO	[CH2]C(C)(CO)C(C)(C)C + [H]	100.7
acetamido	CC(=O)NCC(C)(C)C(C)(C)C	[CH2]C(C)(CNC(C)=O)C(C)(C)C + [H]	100.9
isopropyl	CC(C)CC(C)(C)C(C)(C)C	[CH2]C(C)(CC(C)C)C(C)(C)C + [H]	99.9
carbamoyl	CC(C)(C)C(C)(C)CC(N)=O	[CH2]C(C)(CC(N)=O)C(C)(C)C + [H]	100.8
cyclopropyl	CC(C)(C)C(C)(C)CC1CC1	[CH2]C(C)(CC1CC1)C(C)(C)C + [H]	101.2
methylsulfonyl	CC(C)(C)C(C)(C)CS(C)(=O)=O	[CH2]C(C)(CS(C)(=O)=O)C(C)(C)C + [H]	101.7
amino	CC(C)(C)C(C)(C)CN	[CH2]C(C)(CN)C(C)(C)C + [H]	101.9
hydroxymethyl	CC(C)(C)C(C)(C)CCO	[CH2]C(C)(CCO)C(C)(C)C + [H]	100.6
dimethylamino	CN(C)CC(C)(C)C(C)(C)C	[CH2]C(C)(CN(C)C)C(C)(C)C + [H]	100.8
acetoxy	CC(=O)OCC(C)(C)C(C)(C)C	[CH2]C(C)(COC(C)=O)C(C)(C)C + [H]	102.0
chloro	CC(C)(C)C(C)(C)CCl	[CH2]C(C)(CCl)C(C)(C)C + [H]	101.8
vinyl	C=CCC(C)(C)C(C)(C)C	[CH2]C(C)(CC=C)C(C)(C)C + [H]	101.0
methyl	CCC(C)(C)C(C)(C)C	[CH2]C(C)(CC)C(C)(C)C + [H]	100.8
ethyl	CCCC(C)(C)C(C)(C)C	[CH2]C(C)(CCC)C(C)(C)C + [H]	100.7
methoxy	COCC(C)(C)C(C)(C)C	[CH2]C(C)(COC)C(C)(C)C + [H]	101.7
benzyl	CC(C)(C)C(C)(C)CCc1ccccc1	[CH2]C(C)(CCc1ccccc1)C(C)(C)C + [H]	100.7
aminomethyl	CC(C)(C)C(C)(C)CCN	[CH2]C(C)(CCN)C(C)(C)C + [H]	101.1
formyl	CC(C)(C)C(C)(C)CC=O	[CH2]C(C)(CC=O)C(C)(C)C + [H]	101.6
fluoro	CC(C)(C)C(C)(C)CF	[CH2]C(C)(CF)C(C)(C)C + [H]	102.1
H	CC(C)(C)C(C)(C)C	[CH2]C(C)(C)C(C)(C)C + [H]	101.5
mercapto	CC(C)(C)C(C)(C)CS	[CH2]C(C)(CS)C(C)(C)C + [H]	101.3
methoxycarbonyl	COC(=O)CC(C)(C)C(C)(C)C	[CH2]C(C)(CC(=O)OC)C(C)(C)C + [H]	101.9
methylthio	CSCC(C)(C)C(C)(C)C	[CH2]C(C)(CSC)C(C)(C)C + [H]	101.2
nitro	CC(C)(C)C(C)(C)C[N+](=O)[O-]	[CH2]C(C)(C[N+](=O)[O-])C(C)(C)C + [H]	101.7
tert-butyl	CC(C)(C)CC(C)(C)C(C)(C)C	[CH2]C(C)(CC(C)(C)C)C(C)(C)C + [H]	100.1
ethynyl	C#CCC(C)(C)C(C)(C)C	C#CCC([CH2])(C)C(C)(C)C + [H]	101.7
phenyl	CC(C)(C)C(C)(C)Cc1ccccc1	[CH2]C(C)(Cc1ccccc1)C(C)(C)C + [H]	101.9

Proton affinity:

substituent	molecule	product	proton affinity (kcal/mol)
hydroxy	COC(=O)c1nc2ccc(O)cc2[nH]1	COC(=O)c1[nH]c2cc(O)ccc2[nH+]1	227.9
methoxycarbonyl	COC(=O)c1ccc2nc(C(=O)OC)[nH]c2c1	COC(=O)c1ccc2[nH+]c(C(=O)OC)[nH]c2c1	225.1
fluoro	COC(=O)c1nc2ccc(F)cc2[nH]1	COC(=O)c1[nH]c2cc(F)ccc2[nH+]1	223.6
tert-butyl	COC(=O)c1nc2ccc(C(C)(C)C)cc2[nH]1	COC(=O)c1[nH]c2cc(C(C)(C)C)ccc2[nH+]1	230.3
chloro	COC(=O)c1nc2ccc(Cl)cc2[nH]1	COC(=O)c1[nH]c2cc(Cl)ccc2[nH+]1	223.5
acetoxy	COC(=O)c1nc2ccc(OC(C)=O)cc2[nH]1	COC(=O)c1[nH]c2cc(OC(C)=O)ccc2[nH+]1	227.7
isopropyl	COC(=O)c1nc2ccc(C(C)C)cc2[nH]1	COC(=O)c1[nH]c2cc(C(C)C)ccc2[nH+]1	229.8
bromo	COC(=O)c1nc2ccc(Br)cc2[nH]1	COC(=O)c1[nH]c2cc(Br)ccc2[nH+]1	223.6
H	COC(=O)c1nc2ccccc2[nH]1	COC(=O)c1[nH]c2ccccc2[nH+]1	227.1
methylsulfonyl	COC(=O)c1nc2ccc(S(C)(=O)=O)cc2[nH]1	COC(=O)c1[nH]c2cc(S(C)(=O)=O)ccc2[nH+]1	220.2
formyl	COC(=O)c1nc2ccc(C=O)cc2[nH]1	COC(=O)c1[nH]c2cc(C=O)ccc2[nH+]1	221.8
acetamido	COC(=O)c1nc2ccc(NC(C)=O)cc2[nH]1	COC(=O)c1[nH]c2cc(NC(C)=O)ccc2[nH+]1	230.0
carboxy	COC(=O)c1nc2ccc(C(=O)O)cc2[nH]1	COC(=O)c1[nH]c2cc(C(=O)O)ccc2[nH+]1	223.3
aminomethyl	COC(=O)c1nc2ccc(CN)cc2[nH]1	COC(=O)c1[nH]c2cc(CN)ccc2[nH+]1	231.1
carbamoyl	COC(=O)c1nc2ccc(C(N)=O)cc2[nH]1	COC(=O)c1[nH]c2cc(C(N)=O)ccc2[nH+]1	224.5
methyl	COC(=O)c1nc2ccc(C)cc2[nH]1	COC(=O)c1[nH]c2cc(C)ccc2[nH+]1	229.1
cyclopropyl	COC(=O)c1nc2ccc(C3CC3)cc2[nH]1	COC(=O)c1[nH]c2cc(C3CC3)ccc2[nH+]1	230.1
methoxy	COC(=O)c1nc2ccc(OC)cc2[nH]1	COC(=O)c1[nH]c2cc(OC)ccc2[nH+]1	229.8
ethyl	CCc1ccc2nc(C(=O)OC)[nH]c2c1	CCc1ccc2[nH+]c(C(=O)OC)[nH]c2c1	229.4
dimethylamino	COC(=O)c1nc2ccc(N(C)C)cc2[nH]1	COC(=O)c1[nH]c2cc(N(C)C)ccc2[nH+]1	234.6
trifluoromethyl	COC(=O)c1nc2ccc(C(F)(F)F)cc2[nH]1	COC(=O)c1[nH]c2cc(C(F)(F)F)ccc2[nH+]1	220.6
hydroxymethyl	COC(=O)c1nc2ccc(CO)cc2[nH]1	COC(=O)c1[nH]c2cc(CO)ccc2[nH+]1	229.9
nitro	COC(=O)c1nc2ccc([N+](=O)[O-])cc2[nH]1	COC(=O)c1[nH]c2cc([N+](=O)[O-])ccc2[nH+]1	217.2
cyano	COC(=O)c1nc2ccc(C#N)cc2[nH]1	COC(=O)c1[nH]c2cc(C#N)ccc2[nH+]1	217.7
vinyl	C=Cc1ccc2nc(C(=O)OC)[nH]c2c1	C=Cc1ccc2[nH+]c(C(=O)OC)[nH]c2c1	227.9
amino	COC(=O)c1nc2ccc(N)cc2[nH]1	COC(=O)c1[nH]c2cc(N)ccc2[nH+]1	231.7
ethynyl	C#Cc1ccc2nc(C(=O)OC)[nH]c2c1	C#Cc1ccc2[nH+]c(C(=O)OC)[nH]c2c1	225.4
acetyl	COC(=O)c1nc2ccc(C(C)=O)cc2[nH]1	COC(=O)c1[nH]c2cc(C(C)=O)ccc2[nH+]1	224.2
mercapto	COC(=O)c1nc2ccc(S)cc2[nH]1	COC(=O)c1[nH]c2cc(S)ccc2[nH+]1	226.5
methylthio	COC(=O)c1nc2ccc(SC)cc2[nH]1	COC(=O)c1[nH]c2cc(SC)ccc2[nH+]1	228.8